# Conformers of C[Si](C)(C)[C@@H]1C(=O)NC(=O)[C@@H]1S(C)(=O)=O, calculated (isolated molecules, atoms numbered as in the SMILES, hydrogens last, ±0.4 kJ/mol)

conformer: shape | relative energy (kJ/mol)
1: C1-Si2-C5-C6 176°; C9-C11-S12-C13 61° | 0.0
2: C1-Si2-C5-C6 -176°; C9-C11-S12-C13 -51° | 17.8
3: C1-Si2-C5-C6 50°; C9-C11-S12-C13 -43° | 22.8